## Molecules in contact (calculated, gas phase, best geometry found, against the relaxed molecules far apart, machine-learned potential, ±0.1 kcal/mol)

pair: energy gained on contact (kcal/mol); closest contact
S=C(S)CCl with C: 1.4; H···H 2.49 Å
C1CCOC1 with O=C=O: 4.2; O···C 2.68 Å
FCCCCl with CSC: 4.2; F···H 2.54 Å
ClC/C=C/CBr with c1ccccc1: 4.8; H···C 2.77 Å
Br[C@@H]1COCO1 with O: 5.0; O···H 1.91 Å
C[C@@H]1COC1=O with Clc1ccccc1: 5.2; H···H 2.78 Å
C/C(O)=C/[SiH3] with c1cnc[nH]1: 5.3; O···H 2.00 Å
C=CC(O)O with Cc1ccccc1: 5.5; H···C 2.36 Å
C[C@@H](N)C(F)F with CNC(C)=O: 6.0; H···O 2.14 Å
CCCC(N)=O with CN(C)C: 9.4; H···N 1.95 Å
OC(S)S with N: 9.4; H···N 1.81 Å
OB(O)/C=C/F with CNC: 10.9; H···N 1.79 Å